**Computed proton affinities of CC(CCO)=NO (gas phase, 298.15 K, from a machine-learned potential, ±1.8 kJ/mol)**

| ion formed | atom | proton affinity (kJ/mol) |
| --- | --- | --- |
| CC(CCO)=[NH+]O | N | 910 |
| CC(CCO)=N[OH2+] | O | 842 |